# Calculated reaction energies (gas phase, 298.15 K, machine-learned potential, ±0.03 eV)

reaction	type	reaction enthalpy (eV)
COC(=S)CC(=O)O + CN = CNC(=O)CC(=S)OC + O	condensation of the acid with methylamine	-0.361
COC(=S)CC(=O)O + ClCl = COC(=S)C(Cl)C(=O)O + Cl	chlorination of a saturated carbon	-0.953
COC(=S)CC(=O)O + ClCl = O=C(O)CC(=S)OCCl + Cl	chlorination of a saturated carbon	-1.179
COC(=S)CC(=O)O + C = CCC(=S)OC + O=CO	exchange of groups with methane	0.295
COC(=S)CC(C)C + ClCl = COC(=S)C(Cl)C(C)C + Cl	chlorination of a saturated carbon	-1.195
COC(=S)CC(C)C + C = CC(C)C + COC(C)=S	exchange of groups with methane	0.121
COC(=S)CC(C)C + ClCl = CC(C)CC(=S)OCCl + Cl	chlorination of a saturated carbon	-1.200